Electron affinities of radicals, calculated (isolated molecules, 298.15 K, from a machine-learned potential, ±0.02 eV):

radical	anion	electron affinity (eV)
CC#CCOP([O])(=O)O	CC#CCOP(=O)([O-])O	4.403
CC(=O)COP([O])(=O)O	CC(=O)COP(=O)([O-])O	4.630
CC(C)COP([O])(=O)O	CC(C)COP(=O)([O-])O	4.291